Bonds broken and formed (computed, gas phase, 298.15 K, bond dissociation enthalpies in kcal/mol, machine-learned potential, ±0.5 kcal/mol)

CC(O)=CN(C)C + F → CF + CN(C)C=CO: ΔH 20.1 kcal/mol
  broken: C-C in CC(O)=CN(C)C 106.9, F-H in F 136.3
  formed: C-F in CF 110.3, C-H in CN(C)C=CO 112.8

CC(O)=COC(F)(F)F + Cl → CC(Cl)=COC(F)(F)F + O: ΔH 2.1 kcal/mol
  broken: C-O in CC(O)=COC(F)(F)F 112.2, Cl-H in Cl 103.0
  formed: C-Cl in CC(Cl)=COC(F)(F)F 94.5, O-H in O 118.6

CC(O)=C[Si](C)(C)C + N → CC(N)=C[Si](C)(C)C + O: ΔH -2.6 kcal/mol
  broken: C-O in CC(O)=C[Si](C)(C)C 108.0, N-H in N 107.2
  formed: C-N in CC(N)=C[Si](C)(C)C 99.2, O-H in O 118.6